# Conformers (computed, isolated molecules, atoms numbered as in the SMILES, hydrogens last, from a machine-learned potential, ±0.4 kJ/mol)

## ON[C@H]1OCS[C@]2(C(F)(F)F)SCO[C@@H]12

| conformer | shape | energy above the lowest (kJ/mol) |
| --- | --- | --- |
| 1 | H16-O1-N2-C3 124°; O1-N2-C3-O4 63°; S6-C7-C8-F9 -65°; N2 on C3 axial; C8 on C7 axial; S12 on C7 equatorial; O14 on C15 equatorial | 0.0 |
| 2 | H16-O1-N2-C3 106°; O1-N2-C3-O4 161°; S6-C7-C8-F9 -77°; N2 on C3 axial; C8 on C7 axial; S12 on C7 equatorial; O14 on C15 equatorial | 2.2 |
| 3 | H16-O1-N2-C3 -49°; O1-N2-C3-O4 59°; S6-C7-C8-F9 -65°; N2 on C3 axial; C8 on C7 axial; S12 on C7 equatorial; O14 on C15 equatorial | 5.7 |
| 4 | H16-O1-N2-C3 126°; O1-N2-C3-O4 71°; S6-C7-C8-F9 -63° | 11.7 |
| 5 | H16-O1-N2-C3 107°; O1-N2-C3-O4 147°; S6-C7-C8-F9 177° | 12.7 |

## ON[C@H]1OCS[C@@]2(C(F)(F)F)SCO[C@@H]12

| conformer | shape | energy above the lowest (kJ/mol) |
| --- | --- | --- |
| 1 | H16-O1-N2-C3 126°; O1-N2-C3-O4 64°; S6-C7-C8-F9 62°; N2 on C3 equatorial; C8 on C7 axial; S12 on C7 equatorial; O14 on C15 axial | 0.0 |
| 2 | H16-O1-N2-C3 -124°; O1-N2-C3-O4 -177°; S6-C7-C8-F9 61°; N2 on C3 equatorial; C8 on C7 axial; S12 on C7 equatorial; O14 on C15 axial | 8.0 |
| 3 | H16-O1-N2-C3 125°; O1-N2-C3-O4 62°; S6-C7-C8-F9 65° | 12.3 |
| 4 | H16-O1-N2-C3 -113°; O1-N2-C3-O4 84°; S6-C7-C8-F9 62°; N2 on C3 equatorial; C8 on C7 axial; S12 on C7 equatorial; O14 on C15 axial | 14.0 |
| 5 | H16-O1-N2-C3 128°; O1-N2-C3-O4 164°; S6-C7-C8-F9 63°; N2 on C3 equatorial; C8 on C7 axial; S12 on C7 equatorial; O14 on C15 axial | 16.3 |

## ON[C@H]1SCCCN[C@]2(N[C@H]3CCCNC3)CCCCC[C@H]12

| conformer | shape | energy above the lowest (kJ/mol) |
| --- | --- | --- |
| 1 | H23-O1-N2-C3 118°; O1-N2-C3-S4 -67°; N8-C9-N10-C11 -54°; C9-N10-C11-C12 80°; N10 on C11 axial | 0.0 |
| 2 | H23-O1-N2-C3 -48°; O1-N2-C3-S4 59°; N8-C9-N10-C11 -48°; C9-N10-C11-C12 145° | 0.9 |
| 3 | H23-O1-N2-C3 126°; O1-N2-C3-S4 62°; N8-C9-N10-C11 -50°; C9-N10-C11-C12 136° | 2.9 |
| 4 | H23-O1-N2-C3 125°; O1-N2-C3-S4 64°; N8-C9-N10-C11 -71°; C9-N10-C11-C12 71° | 9.2 |
| 5 | H23-O1-N2-C3 126°; O1-N2-C3-S4 67°; N8-C9-N10-C11 -30°; C9-N10-C11-C12 176°; N10 on C11 axial | 12.7 |

## ON[C@H]1SCCCN[C@]2(N[C@@H]3CCCNC3)CCCCC[C@H]12

| conformer | shape | energy above the lowest (kJ/mol) |
| --- | --- | --- |
| 1 | H23-O1-N2-C3 111°; O1-N2-C3-S4 -66°; N8-C9-N10-C11 -53°; C9-N10-C11-C12 -103°; N10 on C11 equatorial | 0.0 |
| 2 | H23-O1-N2-C3 111°; O1-N2-C3-S4 -66°; N8-C9-N10-C11 -71°; C9-N10-C11-C12 -175°; N10 on C11 equatorial | 3.5 |
| 3 | H23-O1-N2-C3 -84°; O1-N2-C3-S4 -67°; N8-C9-N10-C11 -174°; C9-N10-C11-C12 -142°; hydrogen bond O1-H···N10 1.80 Å; hydrogen bond N8-H···O1 2.12 Å | 3.8 |
| 4 | H23-O1-N2-C3 -74°; O1-N2-C3-S4 67°; N8-C9-N10-C11 -75°; C9-N10-C11-C12 -172° | 12.1 |
| 5 | H23-O1-N2-C3 -106°; O1-N2-C3-S4 86°; N8-C9-N10-C11 -156°; C9-N10-C11-C12 -81°; hydrogen bond N2-H···N10 2.13 Å | 12.3 |